## Bond strengths, computed (isolated molecules, 298.15 K, from a machine-learned potential, ±0.6 kcal/mol)

### CC(=O)NC1CCC(C(C)(C)C)C1

bond: radicals formed; bond dissociation enthalpy (kcal/mol)
- C-C: CC(=O)NC1C[CH]CC1 + C[C](C)C; 82.2
- C-C: C[C](C)C1CCC(NC(C)=O)C1 + [CH3]; 87.1
- C-C: [CH3] + CC(C)(C)C1CCC(N[C]=O)C1; 87.8
- C-H: CC(=O)N[C]1CCC(C(C)(C)C)C1 + [H]; 92.2
- C-N: CC([NH])=O + CC(C)(C)C1C[CH]CC1; 93.8
- C-H: CC(=O)NC1CC[C](C(C)(C)C)C1 + [H]; 94.4
- C-H: CC(=O)NC1C[CH]C(C(C)(C)C)C1 + [H]; 96.1
- C-N: C[C]=O + CC(C)(C)C1CCC([NH])C1; 96.4
- C-H: CC(=O)NC1[CH]C(C(C)(C)C)CC1 + [H]; 96.6
- C-H: CC(=O)NC1[CH]CC(C(C)(C)C)C1 + [H]; 96.9
- C-H: [CH2]C(=O)NC1CCC(C(C)(C)C)C1 + [H]; 98.5
- C-H: [CH2]C(C)(C)C1CCC(NC(C)=O)C1 + [H]; 102.0
- N-H: CC(=O)[N]C1CCC(C(C)(C)C)C1 + [H]; 106.4

### CC(=O)NCN(C)C(=O)CS(C)(=O)=O

- C-S: [CH2]C(=O)N(C)CNC(C)=O + C[S](=O)=O; 68.5
- C-S: CC(=O)NCN(C)C(=O)C[S](=O)=O + [CH3]; 74.1
- C-C: [CH3] + CN(CN[C]=O)C(=O)CS(C)(=O)=O; 88.1
- C-N: [CH2]NC(C)=O + C[N]C(=O)CS(C)(=O)=O; 88.7
- C-C: CC(=O)NCN(C)[C]=O + [CH2]S(C)(=O)=O; 90.1
- C-N: CC([NH])=O + [CH2]N(C)C(=O)CS(C)(=O)=O; 92.9
- C-N: CC(=O)NC[N]C(=O)CS(C)(=O)=O + [CH3]; 93.4
- C-H: [CH2]N(CNC(C)=O)C(=O)CS(C)(=O)=O + [H]; 94.9
- C-H: CC(=O)N[CH]N(C)C(=O)CS(C)(=O)=O + [H]; 96.1
- C-N: C[N]CNC(C)=O + CS(=O)(=O)C[C]=O; 97.9
- C-H: [CH2]C(=O)NCN(C)C(=O)CS(C)(=O)=O + [H]; 98.8
- C-N: C[C]=O + CN(C[NH])C(=O)CS(C)(=O)=O; 99.9
- C-H: CC(=O)NCN(C)C(=O)[CH]S(C)(=O)=O + [H]; 102.3
- C-H: [CH2]S(=O)(=O)CC(=O)N(C)CNC(C)=O + [H]; 103.3
- N-H: CC(=O)[N]CN(C)C(=O)CS(C)(=O)=O + [H]; 110.6

### CSC(O)C(=O)OCN

- C-S: C[S] + NCOC(=O)[CH]O; 59.1
- C-S: [CH3] + NCOC(=O)C(O)[S]; 75.2
- C-H: CS[C](O)C(=O)OCN + [H]; 80.5
- C-O: CS[CH]C(=O)OCN + [OH]; 83.1
- C-O: CSC(O)C([O])=O + [CH2]N; 85.4
- C-C: CS[CH]O + NCO[C]=O; 85.5
- C-N: [CH2]OC(=O)C(O)SC + [NH2]; 92.2
- C-H: [CH2]SC(O)C(=O)OCN + [H]; 95.0
- C-H: CSC(O)C(=O)O[CH]N + [H]; 97.9
- C-O: CSC(O)[C]=O + NC[O]; 101.7
- N-H: CSC(O)C(=O)OC[NH] + [H]; 105.4
- O-H: CSC([O])C(=O)OCN + [H]; 106.9

### C=CC(C)COC

- C-C: C=C[CH]C + [CH2]OC; 70.9
- C-C: C=C[CH]COC + [CH3]; 75.9
- C-O: C=CC(C)C[O] + [CH3]; 83.5
- C-H: C=C[C](C)COC + [H]; 84.5
- C-O: [CH2]C(C)C=C + C[O]; 86.3
- C-H: C=CC(C)[CH]OC + [H]; 95.4
- C-H: [CH2]OCC(C)C=C + [H]; 96.3
- C-C: [CH]=C + C[CH]COC; 99.8
- C-H: [CH2]C(C=C)COC + [H]; 102.0
- C-H: C=[C]C(C)COC + [H]; 107.7
- C-H: [CH]=CC(C)COC + [H]; 110.8

### Cc1c(S(=O)(=O)C(C)N(C)C)cnnc1N(C)C

- C-S: Cc1c([S](=O)=O)cnnc1N(C)C + C[CH]N(C)C; 63.7
- C-S: Cc1[c]cnnc1N(C)C + CC(N(C)C)[S](=O)=O; 67.2
- C-N: C[N]c1nncc(S(=O)(=O)C(C)N(C)C)c1C + [CH3]; 72.4
- C-N: C[CH]S(=O)(=O)c1cnnc(N(C)C)c1C + C[N]C; 78.4
- C-C: Cc1c(S(=O)(=O)[CH]N(C)C)cnnc1N(C)C + [CH3]; 78.7
- C-N: C[N]C(C)S(=O)(=O)c1cnnc(N(C)C)c1C + [CH3]; 78.8
- C-H: [CH2]c1c(S(=O)(=O)C(C)N(C)C)cnnc1N(C)C + [H]; 88.6
- C-H: C[C](N(C)C)S(=O)(=O)c1cnnc(N(C)C)c1C + [H]; 89.2
- C-H: [CH2]N(C)c1nncc(S(=O)(=O)C(C)N(C)C)c1C + [H]; 92.6
- C-H: [CH2]N(C)C(C)S(=O)(=O)c1cnnc(N(C)C)c1C + [H]; 93.8
- C-N: Cc1[c]nncc1S(=O)(=O)C(C)N(C)C + C[N]C; 94.2
- C-C: [CH3] + CC(N(C)C)S(=O)(=O)c1[c]c(N(C)C)nnc1; 97.4
- C-H: [CH2]C(N(C)C)S(=O)(=O)c1cnnc(N(C)C)c1C + [H]; 101.9
- C-H: Cc1c(S(=O)(=O)C(C)N(C)C)[c]nnc1N(C)C + [H]; 111.0

### OCCC1CCCCC1

- C-C: [CH2]O + [CH2]C1CCCCC1; 86.0
- C-C: [CH2]CO + [CH]1CCCCC1; 88.5
- C-O: [OH] + [CH2]CC1CCCCC1; 94.0
- C-H: O[CH]CC1CCCCC1 + [H]; 94.5
- C-H: OCC[C]1CCCCC1 + [H]; 96.5
- C-H: OCCC1C[CH]CCC1 + [H]; 98.9
- C-H: OCCC1[CH]CCCC1 + [H]; 99.0
- C-H: OCCC1CC[CH]CC1 + [H]; 99.2
- C-H: OC[CH]C1CCCCC1 + [H]; 99.4
- O-H: [O]CCC1CCCCC1 + [H]; 104.8

### CC(=O)CC1COC(=O)C1C(N)=O

- C-C: C[C]=O + [CH2]C1COC(=O)C1C(N)=O; 85.4
- C-C: [CH2]C(C)=O + NC(=O)C1[CH]COC1=O; 85.8
- C-C: [CH3] + NC(=O)C1C(=O)OCC1C[C]=O; 86.0
- C-C: CC(=O)CC1[CH]C(=O)OC1 + N[C]=O; 86.2
- C-H: CC(=O)CC1COC(=O)[C]1C(N)=O + [H]; 89.6
- C-H: CC(=O)[CH]C1COC(=O)C1C(N)=O + [H]; 93.3
- C-H: [CH2]C(=O)CC1COC(=O)C1C(N)=O + [H]; 96.5
- C-H: CC(=O)C[C]1COC(=O)C1C(N)=O + [H]; 97.2
- C-H: CC(=O)CC1[CH]OC(=O)C1C(N)=O + [H]; 98.7
- C-N: CC(=O)CC1COC(=O)C1[C]=O + [NH2]; 105.9
- N-H: CC(=O)CC1COC(=O)C1C([NH])=O + [H]; 115.8

### NCOC(=O)c1cccc(C(F)(F)F)c1

- C-O: [CH2]N + [O]C(=O)c1cccc(C(F)(F)F)c1; 88.5
- C-N: [NH2] + [CH2]OC(=O)c1cccc(C(F)(F)F)c1; 90.8
- C-H: N[CH]OC(=O)c1cccc(C(F)(F)F)c1 + [H]; 96.9
- C-O: NC[O] + O=[C]c1cccc(C(F)(F)F)c1; 100.6
- N-H: [NH]COC(=O)c1cccc(C(F)(F)F)c1 + [H]; 104.1
- C-C: NCO[C]=O + FC(F)(F)c1c[c]ccc1; 106.5
- C-C: NCOC(=O)c1c[c]ccc1 + F[C](F)F; 108.8
- C-H: NCOC(=O)c1c[c]cc(C(F)(F)F)c1 + [H]; 113.6
- C-H: NCOC(=O)c1cc[c]c(C(F)(F)F)c1 + [H]; 114.3
- C-H: NCOC(=O)c1[c]ccc(C(F)(F)F)c1 + [H]; 114.4
- C-H: NCOC(=O)c1[c]c(C(F)(F)F)ccc1 + [H]; 115.1
- C-F: NCOC(=O)c1cccc([C](F)F)c1 + [F]; 119.4